## Computed geometry (gas phase, Å, at the energy minimum)

### C[C@H]1CCN(C=O)C(=O)C1, C7H11NO2

21
C7H11NO2
C 1.1984 -0.3543 -0.2700
H -0.1674 0.3923 -1.7272
C -1.4110 0.1497 0.8534
H 0.8307 -2.2914 0.6305
C 0.3862 0.7826 -0.8666
C -0.6089 1.2428 0.1879
H 1.8409 2.3321 -0.4927
O -1.1937 -3.3113 1.4377
N -0.8725 -1.1395 0.8286
H 1.9586 1.6129 -2.0997
C -1.5548 -2.1591 1.4812
H 1.9728 -0.6864 -0.9623
H 0.6601 2.7503 -1.7335
C 1.2609 1.9365 -1.3281
H 1.7006 -0.0007 0.6351
H -1.3276 1.9626 -0.1995
H -0.0296 -2.0140 -0.8691
C 0.3076 -1.5342 0.0522
O -2.4556 0.3889 1.4192
H -0.0659 1.7445 0.9956
H -2.4300 -1.8043 2.0273

Rotational constants (GHz): 2.448, 0.966, 0.716

### N#Cc1ccc([C@](O)(C#N)CCCO)cc1, C12H12N2O2

28
C12H12N2O2
C 0.5482 1.4075 1.1309
C 0.1818 0.6514 -0.0975
H -3.0879 1.7602 -0.7493
H -1.5891 -0.1916 -0.9224
O -0.3610 3.6094 -0.4680
H 2.1813 -3.2410 -1.7202
C 1.3044 -1.4129 -1.0107
C 0.8314 -2.7994 1.3628
C 0.6785 -0.7770 0.0568
O 0.8040 1.2248 -1.2166
H -1.7855 0.3683 0.7293
H 0.6583 -3.3405 2.2811
C 1.6921 -2.7413 -0.8971
H -0.0151 -0.9750 2.0840
C -1.6696 3.1905 -0.0590
H 1.4916 -0.8636 -1.9200
H 0.5456 2.1614 -1.2158
H -1.7458 2.0324 -1.8357
C -1.3591 0.6286 -0.2416
N 0.7897 2.0079 2.0899
C -2.0069 1.9032 -0.7838
C 1.8488 -4.8113 0.4038
C 0.4495 -1.4726 1.2431
H 0.0822 4.0204 0.2770
H -1.6979 3.0523 1.0230
C 1.4526 -3.4374 0.2876
N 2.1645 -5.9217 0.4958
H -2.3868 3.9667 -0.3274

Rotational constants (GHz): 1.542, 0.250, 0.242

### NS(=O)(=O)c1cccc2nnsc12, C6H5N3O2S2

18
C6H5N3O2S2
N -1.3055 -1.3113 2.9035
C 0.0986 -0.1466 -0.4929
S -0.9206 -0.2941 -1.9185
N -0.1415 -0.8299 3.0654
C 1.7204 0.1667 1.7900
H 1.7218 0.6974 -1.5677
C 2.1738 0.5494 0.5457
O -1.6997 -1.4794 -1.7550
H 3.1601 0.9747 0.4356
N -1.9588 0.9633 -1.7670
C 0.4407 -0.3937 1.8906
H -1.7708 1.7023 -2.4275
H -2.9198 0.6553 -1.7623
H 2.3221 0.2834 2.6792
C -0.3698 -0.5669 0.7599
C 1.3636 0.3961 -0.5939
S -1.8207 -1.3001 1.2716
O -0.0937 -0.0665 -3.0568

Rotational constants (GHz): 1.118, 0.587, 0.417